# Reaction thermochemistry, computed (isolated molecules, 298.15 K, ±1.7 to 4 kJ/mol)

reaction: type, reaction enthalpy (kJ/mol)
O=[N+]([O-])c1cc(Cl)c2[nH]c([N+](=O)[O-])cc2c1 + O ⇌ O=[N+]([O-])c1cc2cccc(Cl)c2[nH]1 + O[N+](=O)[O-]: reverse of the nitration of the aromatic ring with nitric acid, 121
Nc1cc2cccc(Cl)c2[nH]1 + 2 O ⇌ O=[N+]([O-])c1cc2cccc(Cl)c2[nH]1 + 3 [H][H]: reverse of the reduction of the nitro group with hydrogen, 463
CC(O)C(=O)OC[N+](=O)[O-] + FC(F)F ⇌ O=C(OC[N+](=O)[O-])C(O)C(F)(F)F + C: reverse of the exchange of groups with methane, -3
O=C(O)C(O)C(F)(F)F + O=[N+]([O-])CO ⇌ O=C(OC[N+](=O)[O-])C(O)C(F)(F)F + O: reverse of the hydrolysis of the C(=O)-O bond, 6
OCCF + Cl ⇌ FCCCl + O: reverse of the exchange of chlorine for hydroxyl, -18
FCC(Cl)Cl + Cl ⇌ FCCCl + ClCl: reverse of the chlorination of a saturated carbon, 108
O=C(S)C=CC(O)Cl + Cl ⇌ O=C(S)C=CCO + ClCl: reverse of the chlorination of a saturated carbon, 133
O=C(S)CC(Cl)CO ⇌ O=C(S)C=CCO + Cl: reverse of the addition of hydrogen chloride to the C=C bond, 65
CSC(Nc1ccc(Cl)s1)C(=O)O + Cl ⇌ CSC(Nc1cccs1)C(=O)O + ClCl: reverse of the chlorination of the aromatic ring, 103
CSC(C)Nc1cccs1 + O=CO ⇌ CSC(Nc1cccs1)C(=O)O + C: reverse of the exchange of groups with methane, -31
CN=CC(C)(O)C#N ⇌ CN=CC(C)=O + C#N: reverse of the addition of hydrogen cyanide to the carbonyl group, 48
CNCC(C)=O ⇌ CN=CC(C)=O + [H][H]: reverse of the hydrogenation of the C=N bond, 86
C#N + CCC(N)CF ⇌ N#CCC(N)CF + C: reverse of the exchange of groups with methane, -39
NC(=O)CC(N)CF ⇌ N#CCC(N)CF + O: reverse of the addition of water to the C≡N bond, 81
C[Si](C)(CCl)CC#CO + Cl ⇌ C[Si](C)(C)CC#CO + ClCl: reverse of the chlorination of a saturated carbon, 108
CC#CO + C[Si](C)(C)C ⇌ C[Si](C)(C)CC#CO + C: reverse of the exchange of groups with methane, -10
CN + Cc1cccnc1O[N+](=O)[O-] ⇌ NCc1cccnc1O[N+](=O)[O-] + C: reverse of the exchange of groups with methane, -16
NCc1ccc([N+](=O)[O-])nc1O[N+](=O)[O-] + O ⇌ NCc1cccnc1O[N+](=O)[O-] + O[N+](=O)[O-]: reverse of the nitration of the aromatic ring with nitric acid, 113
CCc1noc(NC(C)=O)c1Cl + Cl ⇌ CCc1cc(NC(C)=O)on1 + ClCl: reverse of the chlorination of the aromatic ring, 96
CC(=O)Nc1cc(CCCl)no1 + Cl ⇌ CCc1cc(NC(C)=O)on1 + ClCl: reverse of the chlorination of a saturated carbon, 117
CC#N + CNC(=O)NCBr ⇌ N#CCNC(=O)NCBr + C: reverse of the exchange of groups with methane, 6
N#CCNC(=O)O + NCBr ⇌ N#CCNC(=O)NCBr + O: reverse of the hydrolysis of the C(=O)-N bond, -1
COCNc1cccc(CO)c1Cl + Cl ⇌ COCNc1cccc(CO)c1 + ClCl: reverse of the chlorination of the aromatic ring, 129
COC(Cl)Nc1cccc(CO)c1 + Cl ⇌ COCNc1cccc(CO)c1 + ClCl: reverse of the chlorination of a saturated carbon, 142